Calculated enthalpies of isomers (gas phase, 298.15 K)

C6H11ClO (±0.8 kJ/mol):

{"isomer": "CC(C)C/C(O)=C/Cl", "delta_h_relative_to_the_lowest_isomer_listed_kj_per_mol": 0}
{"isomer": "CC(C)C/C(O)=C\\Cl", "delta_h_relative_to_the_lowest_isomer_listed_kj_per_mol": 18}

C10H12N2O6S (±1.2 kJ/mol):

{"isomer": "CS(=O)(=O)[C@@]1(C(=O)O)C[C@@H](C(=O)Nc2ccno2)C1", "delta_h_relative_to_the_lowest_isomer_listed_kj_per_mol": 0}
{"isomer": "CS(=O)(=O)[C@@]1(C(=O)O)C[C@H](C(=O)Nc2ccno2)C1", "delta_h_relative_to_the_lowest_isomer_listed_kj_per_mol": 3}

C15H14O2 (±1.1 kJ/mol):

{"isomer": "c1ccc(C[C@H]2O[C@H]2Oc2ccccc2)cc1", "delta_h_relative_to_the_lowest_isomer_listed_kj_per_mol": 0}
{"isomer": "c1ccc(C[C@H]2O[C@@H]2Oc2ccccc2)cc1", "delta_h_relative_to_the_lowest_isomer_listed_kj_per_mol": 3}

C5H8O3S (±0.8 kJ/mol):

{"isomer": "CC(=O)O/C=C(\\O)CS", "delta_h_relative_to_the_lowest_isomer_listed_kj_per_mol": 0}
{"isomer": "CC(=O)O/C=C(/O)CS", "delta_h_relative_to_the_lowest_isomer_listed_kj_per_mol": 9}

C6H13NO2 (±0.8 kJ/mol):

{"isomer": "CO[C@H]1CCC[C@H](N)O1", "delta_h_relative_to_the_lowest_isomer_listed_kj_per_mol": 0}
{"isomer": "CO[C@H]1CCC[C@@H](N)O1", "delta_h_relative_to_the_lowest_isomer_listed_kj_per_mol": 5}

C9H13O4PS (±3 kJ/mol):

{"isomer": "COP(=O)(OC)Oc1cccc(CS)c1", "delta_h_relative_to_the_lowest_isomer_listed_kj_per_mol": 0}
{"isomer": "COP(=O)(OC)Oc1ccc(SC)cc1", "delta_h_relative_to_the_lowest_isomer_listed_kj_per_mol": 9}

C10H12O2S (±1 kJ/mol):

{"isomer": "C[S@](=O)[C@@H]1O[C@H]1Cc1ccccc1", "delta_h_relative_to_the_lowest_isomer_listed_kj_per_mol": 0}
{"isomer": "C[S@](=O)[C@@H]1O[C@@H]1Cc1ccccc1", "delta_h_relative_to_the_lowest_isomer_listed_kj_per_mol": 1}
{"isomer": "C[S@](=O)[C@H]1O[C@@H]1Cc1ccccc1", "delta_h_relative_to_the_lowest_isomer_listed_kj_per_mol": 1}
{"isomer": "C[S@](=O)[C@H]1O[C@H]1Cc1ccccc1", "delta_h_relative_to_the_lowest_isomer_listed_kj_per_mol": 4}

C11H17N3O5S2 (±1.3 kJ/mol):

{"isomer": "CC(=O)N[C@H]1CO[C@H](COC[C@@H](O)c2nsc(O)n2)[C@@H]1S", "delta_h_relative_to_the_lowest_isomer_listed_kj_per_mol": 0}
{"isomer": "CC(=O)N[C@H]1CO[C@H](COC[C@@H](O)c2nsc(O)n2)[C@H]1S", "delta_h_relative_to_the_lowest_isomer_listed_kj_per_mol": 3}
{"isomer": "CC(=O)N[C@H]1CO[C@@H](COC[C@H](O)c2nsc(O)n2)[C@@H]1S", "delta_h_relative_to_the_lowest_isomer_listed_kj_per_mol": 5}
{"isomer": "CC(=O)N[C@H]1CO[C@@H](COC[C@@H](O)c2nsc(O)n2)[C@H]1S", "delta_h_relative_to_the_lowest_isomer_listed_kj_per_mol": 27}